Conformers of C[C@@H](OC(F)(F)F)[P@@](CCO)c1nnnn1C(N)=O, computed (gas phase, atoms numbered as in the SMILES, hydrogens last, ±0.4 kJ/mol):

conformer	shape	ΔE (kJ/mol)
1	C1-C2-O3-C4 -118°; C2-O3-C4-F5 179°; C1-C2-P8-C9 -51°; C2-P8-C9-C10 -173°; P8-C9-C10-O11 180°	0.0
2	C1-C2-O3-C4 -69°; C2-O3-C4-F5 -45°; C1-C2-P8-C9 133°; C2-P8-C9-C10 -88°; P8-C9-C10-O11 56°	3.1
3	C1-C2-O3-C4 -116°; C2-O3-C4-F5 -61°; C1-C2-P8-C9 -51°; C2-P8-C9-C10 -173°; P8-C9-C10-O11 65°	3.3
4	C1-C2-O3-C4 -112°; C2-O3-C4-F5 -61°; C1-C2-P8-C9 -32°; C2-P8-C9-C10 -76°; P8-C9-C10-O11 -65°	5.0
5	C1-C2-O3-C4 -126°; C2-O3-C4-F5 -60°; C1-C2-P8-C9 -40°; C2-P8-C9-C10 -75°; P8-C9-C10-O11 -177°	5.3